# Calculated tautomeric equilibria (isolated molecules, 298.15 K, ±3 kJ/mol)

tautomer A: tautomer B; ΔH (A to B) (kJ/mol); ΔG (A to B) (kJ/mol)
CC(O)=Nc1ccc2cccc(N)c2c1: CC(=O)Nc1ccc2cccc(N)c2c1; -43.7; -45.9
C=C(O)Nc1ccc2cccc(N)c2c1: CC(=O)Nc1ccc2cccc(N)c2c1; -103.8; -106.0